Calculated bonds broken and formed (isolated molecules, 298.15 K, bond dissociation enthalpies in kJ/mol, ±2 kJ/mol)

CC#CCC(Cl)CO + C → CC + C#CCC(Cl)CO; broken C-C in CC#CCC(Cl)CO 526.6, C-H in C 438.0; formed C-C in CC 376.5, C-H in C#CCC(Cl)CO 558.3; ΔH 964.6 - 934.8 = 29.8 kJ/mol